## Conformers of C#C[C@@]12[C@@H](NN)C[C@H]1[C@@H](Cc1cnc[nH]1)[C@H]2C(C)=O (computed, isolated molecules, atoms numbered as in the SMILES, hydrogens last, from a machine-learned potential, ±0.1 kcal/mol)

conformer,shape,energy above the lowest (kcal/mol)
1,C3-C4-N5-N6 -71°; C4-N5-N6-H23 86°; C8-C9-C10-C11 -155°; C9-C10-C11-C12 108°; C9-C16-C17-C18 160°; hydrogen bond N15-H···O19 1.95 Å,0.00
2,C3-C4-N5-N6 -70°; C4-N5-N6-H23 88°; C8-C9-C10-C11 -156°; C9-C10-C11-C12 107°; C9-C16-C17-C18 164°; hydrogen bond N15-H···O19 1.95 Å,0.50
3,C3-C4-N5-N6 -71°; C4-N5-N6-H23 84°; C8-C9-C10-C11 -69°; C9-C10-C11-C12 95°; C9-C16-C17-C18 160°,2.78
4,C3-C4-N5-N6 -66°; C4-N5-N6-H23 -82°; C8-C9-C10-C11 -68°; C9-C10-C11-C12 101°; C9-C16-C17-C18 159°,2.82
5,C3-C4-N5-N6 -66°; C4-N5-N6-H23 -82°; C8-C9-C10-C11 -72°; C9-C10-C11-C12 92°; C9-C16-C17-C18 159°,2.86